Electron affinities of radicals, calculated (isolated molecules, 298.15 K, ±1.9 kJ/mol)

radical,anion,electron affinity (kJ/mol)
C=COC(=O)[CH]C#N,C=COC(=O)[CH-]C#N,300